## Conformers, computed (isolated molecules, atoms numbered as in the SMILES, hydrogens last, machine-learned potential, ±0.4 kJ/mol)

### C=C/C=C\[C@@H]1C[C@@H]1OC

| conformer | shape | energy above the lowest (kJ/mol) |
| --- | --- | --- |
| 1 | C1-C2-C3-C4 180°; C3-C4-C5-C6 -143°; C6-C7-O8-C9 -154° | 0.00 |
| 2 | C1-C2-C3-C4 -179°; C3-C4-C5-C6 -139°; C6-C7-O8-C9 82° | 4.31 |
| 3 | C1-C2-C3-C4 -38°; C3-C4-C5-C6 -160°; C6-C7-O8-C9 -153° | 12.28 |
| 4 | C1-C2-C3-C4 -175°; C3-C4-C5-C6 25°; C6-C7-O8-C9 -154° | 15.25 |

### C=C/C=C\[C@@H]1C[C@H]1OC

| conformer | shape | energy above the lowest (kJ/mol) |
| --- | --- | --- |
| 1 | C1-C2-C3-C4 -179°; C3-C4-C5-C6 -146°; C6-C7-O8-C9 152° | 0.00 |
| 2 | C1-C2-C3-C4 -180°; C3-C4-C5-C6 130°; C6-C7-O8-C9 -82° | 6.11 |
| 3 | C1-C2-C3-C4 -178°; C3-C4-C5-C6 -74°; C6-C7-O8-C9 152° | 8.12 |
| 4 | C1-C2-C3-C4 -178°; C3-C4-C5-C6 -74°; C6-C7-O8-C9 -82° | 8.40 |
| 5 | C1-C2-C3-C4 -37°; C3-C4-C5-C6 -167°; C6-C7-O8-C9 -82° | 13.25 |

### CC(=O)Nc1cccc(NC(=O)CC2CC2)c1

| conformer | shape | energy above the lowest (kJ/mol) |
| --- | --- | --- |
| 1 | C1-C2-N4-C5 -177°; C2-N4-C5-C6 -2°; C8-C9-N10-C11 -180°; C9-N10-C11-O12 0°; N10-C11-C13-C14 22° | 0.00 |
| 2 | C1-C2-N4-C5 178°; C2-N4-C5-C6 -179°; C8-C9-N10-C11 4°; C9-N10-C11-O12 -2°; N10-C11-C13-C14 141° | 5.76 |
| 3 | C1-C2-N4-C5 176°; C2-N4-C5-C6 1°; C8-C9-N10-C11 171°; C9-N10-C11-O12 4°; N10-C11-C13-C14 -153° | 6.28 |
| 4 | C1-C2-N4-C5 -177°; C2-N4-C5-C6 176°; C8-C9-N10-C11 0°; C9-N10-C11-O12 2°; N10-C11-C13-C14 89° | 6.54 |
| 5 | C1-C2-N4-C5 180°; C2-N4-C5-C6 180°; C8-C9-N10-C11 -7°; C9-N10-C11-O12 3°; N10-C11-C13-C14 100° | 7.18 |

### COc1ccc(C[C@@H](F)C(F)F)cc1

| conformer | shape | energy above the lowest (kJ/mol) |
| --- | --- | --- |
| 1 | C1-O2-C3-C4 180°; C5-C6-C7-C8 77°; C6-C7-C8-F9 -65°; C7-C8-C10-F11 174° | 0.00 |
| 2 | C1-O2-C3-C4 2°; C5-C6-C7-C8 -82°; C6-C7-C8-F9 67°; C7-C8-C10-F11 68° | 1.98 |
| 3 | C1-O2-C3-C4 180°; C5-C6-C7-C8 100°; C6-C7-C8-F9 177°; C7-C8-C10-F11 -59° | 3.85 |
| 4 | C1-O2-C3-C4 -180°; C5-C6-C7-C8 98°; C6-C7-C8-F9 173°; C7-C8-C10-F11 77° | 6.54 |
| 5 | C1-O2-C3-C4 180°; C5-C6-C7-C8 94°; C6-C7-C8-F9 66°; C7-C8-C10-F11 -179° | 7.85 |